Calculated electron affinities of radicals (gas phase, 298.15 K, machine-learned potential, ±1.9 kJ/mol)

radical: anion, electron affinity (kJ/mol)
ON=CC1CNC[N]1: ON=CC1CNC[N-]1, 122.0
[O]N=CC1CNCN1: [O-]N=CC1CNCN1, 190.9